**Electron affinities of radicals, calculated (gas phase, 298.15 K, machine-learned potential, ±0.02 eV)**

radical                  anion                     electron affinity (eV)
[C]#Cc1cccc(CCS)c1       [C-]#Cc1cccc(CCS)c1       3.288
C#Cc1cccc(CC[S])c1       C#Cc1cccc(CC[S-])c1       2.263
[O]CCC1CC2SNCC2S1        [O-]CCC1CC2SNCC2S1        2.401
OCCC1CC2S[N]CC2S1        OCCC1CC2S[N-]CC2S1        1.498
NC[N]C(=O)NCC(F)(F)F     NC[N-]C(=O)NCC(F)(F)F     2.869
NCNC(=O)[N]CC(F)(F)F     NCNC(=O)[N-]CC(F)(F)F     3.061
[NH]Cc1ccc2ccc(Br)nc2c1  [NH-]Cc1ccc2ccc(Br)nc2c1  1.461
CN(C)C1=NC=C[N]1         CN(C)c1ncc[n-]1           1.801